## Conformers (calculated, isolated molecules, atoms numbered as in the SMILES, hydrogens last, from a machine-learned potential, ±0.004 eV)

### C#CC/C=C\C=C\C(C)=O

conformer	shape	relative energy (eV)
1	C2-C3-C4-C5 121°; C4-C5-C6-C7 180°; C6-C7-C8-C9 1°	0.000
2	C2-C3-C4-C5 -126°; C4-C5-C6-C7 -180°; C6-C7-C8-C9 180°	0.004
3	C2-C3-C4-C5 -77°; C4-C5-C6-C7 -180°; C6-C7-C8-C9 0°	0.015
4	C2-C3-C4-C5 -100°; C4-C5-C6-C7 38°; C6-C7-C8-C9 0°	0.111
5	C2-C3-C4-C5 -142°; C4-C5-C6-C7 -37°; C6-C7-C8-C9 0°	0.118

### N#Cn1c(F)nnc1S(=O)(=O)NCC[C@H]1CCSO1

conformer	shape	relative energy (eV)
1	N7-C8-S9-O10 -121°; C8-S9-N12-C13 -72°; S9-N12-C13-C14 175°; N12-C13-C14-C15 -65°; C13-C14-C15-C16 -57°; hydrogen bond N12-H···O19 1.94 Å	0.000
2	N7-C8-S9-O10 -108°; C8-S9-N12-C13 -84°; S9-N12-C13-C14 108°; N12-C13-C14-C15 73°; C13-C14-C15-C16 -163°; hydrogen bond N12-H···O19 2.12 Å	0.063
3	N7-C8-S9-O10 119°; C8-S9-N12-C13 85°; S9-N12-C13-C14 -102°; N12-C13-C14-C15 -48°; C13-C14-C15-C16 -164°	0.082
4	N7-C8-S9-O10 108°; C8-S9-N12-C13 -71°; S9-N12-C13-C14 -137°; N12-C13-C14-C15 62°; C13-C14-C15-C16 62°	0.144
5	N7-C8-S9-O10 123°; C8-S9-N12-C13 70°; S9-N12-C13-C14 144°; N12-C13-C14-C15 -69°; C13-C14-C15-C16 179°	0.158

### C=CCc1ncccc1C1CC1

conformer	shape	relative energy (eV)
1	C1-C2-C3-C4 -123°; C2-C3-C4-N5 -95°; C8-C9-C10-C11 -101°	0.000
2	C1-C2-C3-C4 2°; C2-C3-C4-N5 -97°; C8-C9-C10-C11 -29°	0.014
3	C1-C2-C3-C4 -6°; C2-C3-C4-N5 85°; C8-C9-C10-C11 -33°	0.041
4	C1-C2-C3-C4 116°; C2-C3-C4-N5 -94°; C8-C9-C10-C11 -31°	0.049

### C=C(C)[C@H]1C[C@H]1C=O

conformer	shape	relative energy (eV)
1	C1-C2-C4-C5 29°; C5-C6-C7-O8 -148°	0.000
2	C1-C2-C4-C5 -113°; C5-C6-C7-O8 -151°	0.065